Relaxed molecules: calculated positions (Å); atoms in no particular order

17
C6H7NO3
H 0.922 -0.569 1.246
C 0.045 -0.636 0.607
H 1.174 -1.669 -0.909
H 1.203 2.506 -1.364
O -0.327 2.919 0.695
C 0.444 -0.862 -0.841
H -1.116 0.771 1.790
C 0.768 1.617 -0.931
O -0.182 -2.482 2.016
N -0.693 -1.847 1.107
O -1.754 -2.116 0.565
H 1.651 0.289 -2.293
C 1.014 0.396 -1.424
H -1.748 0.443 0.171
H -0.436 -1.172 -1.409
C -0.837 0.590 0.755
C -0.131 1.821 0.221

Bonds of each atom but hydrogen, with their lengths:
C2: H1 1.087, C6 1.519, N10 1.504, C16 1.518
O5: C17 1.212
C6: C2 1.519, H3 1.090, C13 1.499, H15 1.092
C8: H4 1.080, C13 1.340, C17 1.475
O9: N10 1.221
N10: C2 1.504, O9 1.221, O11 1.221
O11: N10 1.221
C13: C6 1.499, C8 1.340, H12 1.083
C16: C2 1.518, H7 1.087, H14 1.092, C17 1.516
C17: O5 1.212, C8 1.475, C16 1.516

Double bonds: O5=C17, C8=C13, N10=O11

C2 [C@H]: H1, N10, C16 anticlockwise seen from C6

SMILES: O=C1C=CC[C@H]([N+](=O)[O-])C1

Atoms in the order of the SMILES: O5, C17, C8, C13, C6, C2, N10, O11, O9, C16

34
C13H18FNO
H -2.261 0.976 1.663
C -3.005 -1.901 0.090
H 4.148 -1.810 1.546
H -1.719 -3.592 -0.146
C 0.751 1.610 -0.186
H 4.101 -0.095 1.040
H -0.597 3.038 -2.093
C 1.173 0.932 -2.572
H 1.605 1.902 -2.826
C 3.566 -1.041 1.050
H 0.449 -0.570 3.107
O 2.361 -0.928 1.805
F -4.011 -2.489 -0.577
H -1.777 2.098 -1.171
H -1.440 1.690 -2.854
H -4.127 -0.118 0.433
C -0.990 2.032 -1.923
C -2.135 -0.025 1.274
C -3.187 -0.625 0.587
C -0.927 -0.690 1.463
H 3.345 -1.325 0.022
N 1.743 0.685 0.325
H -0.047 1.828 0.532
H 0.730 0.516 -3.478
C 0.222 -0.032 2.189
H -0.312 0.112 -1.264
H 0.153 -2.506 1.084
C 0.123 1.093 -1.481
C -0.783 -1.980 0.948
H 1.258 2.555 -0.402
H 1.979 0.279 -2.247
C -1.819 -2.595 0.259
H -0.050 0.987 2.460
C 1.476 -0.014 1.345

Bonds of each atom but hydrogen, with their lengths:
C2: F13 1.343, C19 1.381, C32 1.384
C5: N22 1.449, H23 1.095, C28 1.529, H30 1.094
C8: H9 1.092, H24 1.091, C28 1.523, H31 1.087
C10: H3 1.084, H6 1.087, O12 1.426, H21 1.089
O12: C10 1.426, C34 1.353
F13: C2 1.343
C17: H7 1.093, H14 1.091, H15 1.089, C28 1.522
C18: H1 1.081, C19 1.392, C20 1.392
C19: C2 1.381, H16 1.079, C18 1.392
C20: C18 1.392, C25 1.510, C29 1.396
N22: C5 1.449, C34 1.265
C25: H11 1.088, C20 1.510, H33 1.089, C34 1.512
C28: C5 1.529, C8 1.523, C17 1.522, H26 1.095
C29: C20 1.396, H27 1.082, C32 1.388
C32: C2 1.384, H4 1.081, C29 1.388
C34: O12 1.353, N22 1.265, C25 1.512

Double bond: N22=C34
Aromatic bonds: C2:C19, C2:C32, C18:C19, C18:C20, C20:C29, C29:C32

C34=N22 E: O12 and C5 on opposite sides

SMILES: CO/C(Cc1ccc(F)cc1)=N/CC(C)C

Atoms in the order of the SMILES: C10, O12, C34, C25, C20, C18, C19, C2, F13, C32, C29, N22, C5, C28, C17, C8

19
C6H7N3O2S
N -0.207 -0.204 1.192
N -4.546 0.737 -0.301
H -2.208 0.137 1.095
H 0.552 -0.383 -2.023
H -2.642 -0.871 -2.221
N -1.372 -0.031 0.559
C 2.775 0.592 1.691
H -2.242 0.823 -2.461
O 2.486 -1.936 1.205
C -3.641 0.450 -0.959
C 0.069 -0.293 -1.066
H 2.136 0.486 2.563
H 3.818 0.425 1.951
H 2.645 1.560 1.216
C -1.262 -0.078 -0.790
C 0.665 -0.366 0.204
S 2.363 -0.676 0.541
C -2.443 0.067 -1.704
O 3.054 -0.438 -0.692

Bonds of each atom but hydrogen, with their lengths:
N1: N6 1.337, C16 1.328
N2: C10 1.155
N6: N1 1.337, H3 1.007, C15 1.354
C7: H12 1.086, H13 1.088, H14 1.086, S17 1.761
O9: S17 1.430
C10: N2 1.155, C18 1.462
C11: H4 1.076, C15 1.376, C16 1.405
C15: N6 1.354, C11 1.376, C18 1.500
C16: N1 1.328, C11 1.405, S17 1.759
S17: C7 1.761, O9 1.430, C16 1.759, O19 1.433
C18: H5 1.089, H8 1.089, C10 1.462, C15 1.500
O19: S17 1.433

Double bonds: O9=S17, S17=O19
Triple bond: N2#C10
Aromatic bonds: N1:N6, N1:C16, N6:C15, C11:C15, C11:C16

SMILES: CS(=O)(=O)c1cc(CC#N)[nH]n1

Atoms in the order of the SMILES: C7, S17, O19, O9, C16, C11, C15, C18, C10, N2, N6, N1

27
C13H12O2
H 1.452 -0.024 1.294
H 2.608 0.889 -0.517
H -0.947 -3.346 6.346
C -1.222 -0.597 1.492
C 1.026 2.567 -3.867
C 1.509 2.190 -2.621
C 1.548 0.704 -0.648
H -1.181 0.048 -4.361
C -0.615 -2.422 4.761
H -0.315 -0.623 -2.156
O -1.485 -2.970 5.638
C -0.560 0.015 0.483
H 2.277 2.782 -2.139
C 0.874 0.204 0.409
H 1.417 3.451 -4.350
H -2.392 -1.851 3.610
C 0.045 1.804 -4.493
C -0.608 -1.220 2.639
H -2.304 -0.633 1.445
C -1.312 -1.808 3.622
H -1.150 0.432 -0.323
H 0.471 -1.231 2.731
H -0.328 2.090 -5.466
C 0.040 0.287 -2.618
O 0.580 -2.455 4.930
C -0.438 0.659 -3.869
C 1.008 1.059 -1.968

Bonds of each atom but hydrogen, with their lengths:
C4: C12 1.353, C18 1.442, H19 1.084
C5: C6 1.389, H15 1.081, C17 1.392
C6: C5 1.389, H13 1.083, C27 1.399
C7: H2 1.084, C14 1.350, C27 1.470
C9: O11 1.351, C20 1.470, O25 1.207
O11: H3 0.965, C9 1.351
C12: C4 1.353, C14 1.448, H21 1.082
C14: H1 1.081, C7 1.350, C12 1.448
C17: C5 1.392, H23 1.081, C26 1.391
C18: C4 1.442, C20 1.344, H22 1.083
C20: C9 1.470, H16 1.081, C18 1.344
C24: H10 1.081, C26 1.390, C27 1.398
O25: C9 1.207
C26: H8 1.080, C17 1.391, C24 1.390
C27: C6 1.399, C7 1.470, C24 1.398

Double bonds: C4=C12, C7=C14, C9=O25, C18=C20
Aromatic bonds: C5:C6, C5:C17, C6:C27, C17:C26, C24:C26, C24:C27

C20=C18 E: C9 and C4 on opposite sides
C4=C12 Z: C18 and C14 on the same side
C14=C7 Z: C12 and C27 on the same side

SMILES: O=C(O)/C=C/C=C\C=C/c1ccccc1

Atoms in the order of the SMILES: O25, C9, O11, C20, C18, C4, C12, C14, C7, C27, C6, C5, C17, C26, C24